Enthalpies of isomers of C11H20N2O2S2 (calculated, isolated molecules, 298.15 K, machine-learned potential, ±0.3 kcal/mol)

{"isomer": "CS(=O)(=O)[C@H]1CS[C@@H](/N=N/C2CCCCC2)C1", "delta_h_relative_to_the_lowest_isomer_listed_kcal_per_mol": 0.7}
{"isomer": "CS(=O)(=O)[C@H]1CS[C@H](/N=N/C2CCCCC2)C1", "delta_h_relative_to_the_lowest_isomer_listed_kcal_per_mol": 0.0}